**Computed conformers (isolated molecules, atoms numbered as in the SMILES, hydrogens last, ±0.4 kJ/mol)**

C#C[C@]1(C(=O)OC)C[C@H]1[C@@H](C)c1cccc2nc[nH]c12:

conformer	shape	relative energy (kJ/mol)
1	C2-C3-C4-O5 -165°; C3-C4-O6-C7 180°; C8-C9-C10-C11 178°; C9-C10-C12-C13 -89°; hydrogen bond N19-H···O5 2.01 Å	0.00
2	C2-C3-C4-O5 54°; C3-C4-O6-C7 -179°; C8-C9-C10-C11 53°; C9-C10-C12-C13 121°; hydrogen bond N19-H···O5 1.90 Å	16.31
3	C2-C3-C4-O5 -158°; C3-C4-O6-C7 173°; C8-C9-C10-C11 -16°; C9-C10-C12-C13 -141°	18.55

C#C[C@]1(C(=O)OC)C[C@@H]1[C@H](C)c1cccc2nc[nH]c12:

conformer	shape	relative energy (kJ/mol)
1	C2-C3-C4-O5 178°; C3-C4-O6-C7 180°; C8-C9-C10-C11 -154°; C9-C10-C12-C13 -120°	0.00
2	C2-C3-C4-O5 -178°; C3-C4-O6-C7 -180°; C8-C9-C10-C11 -162°; C9-C10-C12-C13 78°	0.22
3	C2-C3-C4-O5 -167°; C3-C4-O6-C7 178°; C8-C9-C10-C11 -43°; C9-C10-C12-C13 -114°	2.50
4	C2-C3-C4-O5 -165°; C3-C4-O6-C7 178°; C8-C9-C10-C11 -42°; C9-C10-C12-C13 -114°	2.53

C#C[C@]1(C(=O)OC)C[C@@H]1[C@@H](C)c1cccc2nc[nH]c12:

conformer	shape	relative energy (kJ/mol)
1	C2-C3-C4-O5 -170°; C3-C4-O6-C7 178°; C8-C9-C10-C11 59°; C9-C10-C12-C13 -106°	0.00
2	C2-C3-C4-O5 -168°; C3-C4-O6-C7 178°; C8-C9-C10-C11 60°; C9-C10-C12-C13 -104°	0.04
3	C2-C3-C4-O5 155°; C3-C4-O6-C7 180°; C8-C9-C10-C11 91°; C9-C10-C12-C13 161°; hydrogen bond N19-H···O5 2.17 Å	6.00
4	C2-C3-C4-O5 152°; C3-C4-O6-C7 179°; C8-C9-C10-C11 90°; C9-C10-C12-C13 162°; hydrogen bond N19-H···O5 2.13 Å	6.05

NCc1cc(Cc2ccccc2)cc(F)n1:

conformer	shape	relative energy (kJ/mol)
1	H17-N1-C2-C3 -55°; N1-C2-C3-C4 -126°; C4-C5-C6-C7 -41°; C5-C6-C7-C8 -67°	0.00
2	H17-N1-C2-C3 61°; N1-C2-C3-C4 -128°; C4-C5-C6-C7 65°; C5-C6-C7-C8 68°	0.05
3	H17-N1-C2-C3 61°; N1-C2-C3-C4 -119°; C4-C5-C6-C7 64°; C5-C6-C7-C8 -112°	0.10
4	H17-N1-C2-C3 63°; N1-C2-C3-C4 -134°; C4-C5-C6-C7 -118°; C5-C6-C7-C8 -116°	1.15
5	H17-N1-C2-C3 -62°; N1-C2-C3-C4 135°; C4-C5-C6-C7 -108°; C5-C6-C7-C8 -104°	1.46

CO[C@H](O)Cn1cc(Cl)nn1:

conformer	shape	relative energy (kJ/mol)
1	C1-O2-C3-O4 -61°; O2-C3-O4-H16 -77°; O2-C3-C5-N6 57°; C3-C5-N6-C7 -107°; hydrogen bond O4-H···N11 2.07 Å	0.00
2	C1-O2-C3-O4 -71°; O2-C3-O4-H16 -55°; O2-C3-C5-N6 -65°; C3-C5-N6-C7 74°	6.62
3	C1-O2-C3-O4 -68°; O2-C3-O4-H16 97°; O2-C3-C5-N6 -176°; C3-C5-N6-C7 -83°	10.48
4	C1-O2-C3-O4 -71°; O2-C3-O4-H16 90°; O2-C3-C5-N6 -61°; C3-C5-N6-C7 81°	11.05
5	C1-O2-C3-O4 -172°; O2-C3-O4-H16 42°; O2-C3-C5-N6 47°; C3-C5-N6-C7 68°	13.80

CN(/C=C/C1CC1)CCl:

conformer	shape	relative energy (kJ/mol)
1	C1-N2-C3-C4 -8°; C3-C4-C5-C6 144°; C1-N2-C8-Cl9 -69°	0.00
2	C1-N2-C3-C4 -7°; C3-C4-C5-C6 -31°; C1-N2-C8-Cl9 -70°	1.32
3	C1-N2-C3-C4 -8°; C3-C4-C5-C6 98°; C1-N2-C8-Cl9 -69°	2.38
4	C1-N2-C3-C4 145°; C3-C4-C5-C6 102°; C1-N2-C8-Cl9 -70°	5.44
5	C1-N2-C3-C4 145°; C3-C4-C5-C6 -25°; C1-N2-C8-Cl9 -71°	5.65